## Reaction enthalpies from bond strengths, calculated (gas phase, 298.15 K, bond dissociation enthalpies in kJ/mol, ±2 kJ/mol)

CC(=O)OOC(=O)Cc1ccc(C#N)cc1 + F (hydrogen fluoride) -> N#Cc1ccc(CC(=O)F)cc1 + CC(=O)OO (peracetic acid): ΔH 21.8 kJ/mol
  broken: C-O in CC(=O)OOC(=O)Cc1ccc(C#N)cc1 358.7, F-H in F (hydrogen fluoride) 570.3
  formed: C-F in N#Cc1ccc(CC(=O)F)cc1 503.3, O-H in CC(=O)OO (peracetic acid) 403.9

NC(S)C(=O)OCS + Br (hydrogen bromide) -> NBr + O=C(CS)OCS: ΔH 94.1 kJ/mol
  broken: N-C in NC(S)C(=O)OCS 297.9, Br-H in Br (hydrogen bromide) 364.7
  formed: N-Br in NBr 217.8, C-H in O=C(CS)OCS 350.7